# Electron affinities of radicals, computed (isolated molecules, 298.15 K, from a machine-learned potential, ±2 kJ/mol)

radical           anion              electron affinity (kJ/mol)
CC(C)(C)CC#CC[S]  CC(C)(C)CC#CC[S-]  220